Geometry and vibrations of ONc1cc2c(B(O)O)cc(Cl)c(O)c2cn1, C9H8BClN2O4, computed (isolated molecules, Å, at the energy minimum)

Vibrational wavenumbers, cm⁻¹: 46, 51, 92, 98, 120, 156, 170, 186, 226, 277, 291, 309, 326, 350, 357, 391, 436, 479, 484, 504, 515, 521, 539, 560, 596, 616, 653, 692, 711, 729, 757, 789, 807, 857, 898, 918, 953, 964, 996, 1032, 1042, 1065, 1112, 1186, 1224, 1253, 1291, 1306, 1342, 1358, 1387, 1399, 1419, 1420, 1452, 1483, 1509, 1532, 1622, 1633, 1671, 3170, 3193, 3262, 3538, 3758, 3824, 3848, 3892
Zero-point energy: 4.813 eV
Entropy at 298.15 K (vibrations below 60 cm^-1 counted as 60): 513.2 J/(mol K)
Rotational constants (GHz): 0.576, 0.309, 0.203

25
ONc1cc2c(B(O)O)cc(Cl)c(O)c2cn1
C 0.7071 -0.9385 0.7571
H 0.2238 -1.8504 1.0610
H 3.4269 -1.0935 2.4589
N 2.7819 -1.5910 1.8584
O 0.8661 3.2615 -1.5181
H -3.9172 -0.4434 -0.1377
B -2.2157 -1.4156 -0.1620
C 0.7467 1.1752 -0.4002
O -3.5800 -1.3378 -0.0943
C 0.0303 0.0050 -0.0432
C 2.0717 1.3292 0.0676
C -1.3255 -0.1659 -0.4824
H 0.3215 3.8414 -2.0640
H 2.2178 -3.3208 2.3401
H 2.6226 2.2248 -0.1853
Cl -1.9022 3.2018 -2.6086
C -1.1577 1.9869 -1.6199
O -1.6566 -2.6413 0.0318
H -2.8847 0.7455 -1.6397
C -1.8749 0.8343 -1.2580
C 0.1374 2.1733 -1.2027
H -2.3290 -3.3017 0.2155
O 2.0013 -2.4462 2.6715
N 2.6868 0.4438 0.8156
C 2.0019 -0.6767 1.1387